# Bond dissociation enthalpies (calculated, isolated molecules, 298.15 K, some bonds left out, from a machine-learned potential, ±2 kJ/mol)

## O=C1NC(=O)C(c2ccc(Cl)cc2)C1F

bond	radicals formed	bond dissociation enthalpy (kJ/mol)
C-H	O=C1NC(=O)C(c2c[c]c(Cl)cc2)C1F + hydrogen atom, [H]	480.0
C-H	O=C1NC(=O)C(c2[c]cc(Cl)cc2)C1F + hydrogen atom, [H]	470.7
C-F	O=C1[CH]C(c2ccc(Cl)cc2)C(=O)N1 + fluorine atom, [F]	428.3
C-C	O=C1[CH]C(F)C(=O)N1 + Clc1cc[c]cc1	414.4
C-Cl	O=C1NC(=O)C(c2cc[c]cc2)C1F + chlorine atom, [Cl]	405.5
C-H	O=C1NC(=O)C(c2ccc(Cl)cc2)[C]1F + hydrogen atom, [H]	388.2
C-H	O=C1NC(=O)C(F)[C]1c1ccc(Cl)cc1 + hydrogen atom, [H]	342.2

## COC(=O)c1ccc(S)cn1

bond	radicals formed	bond dissociation enthalpy (kJ/mol)
C-H	COC(=O)c1[c]cc(S)cn1 + hydrogen atom, [H]	480.6
C-H	COC(=O)c1c[c]c(S)cn1 + hydrogen atom, [H]	472.1
C-H	COC(=O)c1ccc(S)[c]n1 + hydrogen atom, [H]	448.1
C-C	CO[C]=O + Sc1cc[c]nc1	424.3
C-O	methoxy radical, C[O] + O=[C]c1ccc(S)cn1	420.4
C-H	[CH2]OC(=O)c1ccc(S)cn1 + hydrogen atom, [H]	414.5
C-S	COC(=O)c1cc[c]cn1 + sulfanyl radical, [SH]	370.3
C-O	methyl radical, [CH3] + [O]C(=O)c1ccc(S)cn1	366.5
S-H	COC(=O)c1ccc([S])cn1 + hydrogen atom, [H]	341.8

## CN(CN(C)c1c(Cl)cc(F)c2ccnnc12)c1nncc(Br)n1

bond	radicals formed	bond dissociation enthalpy (kJ/mol)
C-F	CN(CN(C)c1c(Cl)c[c]c2ccnnc12)c1nncc(Br)n1 + fluorine atom, [F]	525.1
C-H	CN(CN(C)c1c(Cl)[c]c(F)c2ccnnc12)c1nncc(Br)n1 + hydrogen atom, [H]	488.5
C-H	CN(CN(C)c1c(Cl)cc(F)c2[c]cnnc12)c1nncc(Br)n1 + hydrogen atom, [H]	468.9
C-H	CN(CN(C)c1c(Cl)cc(F)c2c[c]nnc12)c1nncc(Br)n1 + hydrogen atom, [H]	465.2
C-H	CN(CN(C)c1c(Cl)cc(F)c2ccnnc12)c1nn[c]c(Br)n1 + hydrogen atom, [H]	464.3
C-N	C[N]CN(C)c1c(Cl)cc(F)c2ccnnc12 + Brc1cnn[c]n1	456.4
C-N	C[N]CN(C)c1nncc(Br)n1 + Fc1cc(Cl)[c]c2nnccc12	413.3
C-H	[CH2]N(CN(C)c1c(Cl)cc(F)c2ccnnc12)c1nncc(Br)n1 + hydrogen atom, [H]	397.4
C-Cl	CN(CN(C)c1[c]cc(F)c2ccnnc12)c1nncc(Br)n1 + chlorine atom, [Cl]	391.4
C-H	[CH2]N(CN(C)c1nncc(Br)n1)c1c(Cl)cc(F)c2ccnnc12 + hydrogen atom, [H]	383.0
C-H	CN([CH]N(C)c1c(Cl)cc(F)c2ccnnc12)c1nncc(Br)n1 + hydrogen atom, [H]	376.9
C-N	methyl radical, [CH3] + CN(C[N]c1nncc(Br)n1)c1c(Cl)cc(F)c2ccnnc12	360.0
C-N	C[N]c1nncc(Br)n1 + [CH2]N(C)c1c(Cl)cc(F)c2ccnnc12	340.5
C-Br	CN(CN(C)c1c(Cl)cc(F)c2ccnnc12)c1n[c]cnn1 + bromine atom, [Br]	314.9
C-N	CN(C[N]c1c(Cl)cc(F)c2ccnnc12)c1nncc(Br)n1 + methyl radical, [CH3]	287.3
C-N	[CH2]N(C)c1nncc(Br)n1 + C[N]c1c(Cl)cc(F)c2ccnnc12	270.7

## C#CCOC(=O)C(N)N

bond	radicals formed	bond dissociation enthalpy (kJ/mol)
C-H	[C]#CCOC(=O)C(N)N + hydrogen atom, [H]	560.2
C-C	[C]#C + [CH2]OC(=O)C(N)N	507.2
N-H	C#CCOC(=O)C([NH])N + hydrogen atom, [H]	429.3
C-O	C#CC[O] + NC(N)[C]=O	415.1
C-H	C#C[CH]OC(=O)C(N)N + hydrogen atom, [H]	366.9
C-C	C#CCO[C]=O + N[CH]N	358.4
C-H	C#CCOC(=O)[C](N)N + hydrogen atom, [H]	312.1
C-N	C#CCOC(=O)[CH]N + amino radical, [NH2]	289.9

## CC(=O)OC1CCC(C(F)(F)F)CC1CO

bond	radicals formed	bond dissociation enthalpy (kJ/mol)
C-F	CC(=O)OC1CCC([C](F)F)CC1CO + fluorine atom, [F]	523.9
O-H	CC(=O)OC1CCC(C(F)(F)F)CC1C[O] + hydrogen atom, [H]	440.1
C-H	CC(=O)OC1[CH]CC(C(F)(F)F)CC1CO + hydrogen atom, [H]	421.0
C-H	CC(=O)OC1C[CH]C(C(F)(F)F)CC1CO + hydrogen atom, [H]	420.2
C-C	CC(=O)OC1CC[CH]CC1CO + F[C](F)F	420.1
C-H	CC(=O)OC1CCC(C(F)(F)F)[CH]C1CO + hydrogen atom, [H]	419.9
C-H	CC(=O)OC1CC[C](C(F)(F)F)CC1CO + hydrogen atom, [H]	417.8
C-H	CC(=O)O[C]1CCC(C(F)(F)F)CC1CO + hydrogen atom, [H]	417.7
C-O	acetyl radical, C[C]=O + [O]C1CCC(C(F)(F)F)CC1CO	416.1
C-H	[CH2]C(=O)OC1CCC(C(F)(F)F)CC1CO + hydrogen atom, [H]	415.1
C-H	CC(=O)OC1CCC(C(F)(F)F)C[C]1CO + hydrogen atom, [H]	414.0
C-O	[CH2]C1CC(C(F)(F)F)CCC1OC(C)=O + hydroxyl radical, [OH]	397.9
C-H	CC(=O)OC1CCC(C(F)(F)F)CC1[CH]O + hydrogen atom, [H]	389.8
C-C	methyl radical, [CH3] + O=[C]OC1CCC(C(F)(F)F)CC1CO	387.7
C-O	CC([O])=O + OCC1[CH]CCC(C(F)(F)F)C1	380.4
C-C	CC(=O)OC1[CH]CC(C(F)(F)F)CC1 + [CH2]O	363.5

## COC(=O)c1ccccc1Cl

bond	radicals formed	bond dissociation enthalpy (kJ/mol)
C-H	COC(=O)c1ccc[c]c1Cl + hydrogen atom, [H]	478.7
C-H	COC(=O)c1c[c]ccc1Cl + hydrogen atom, [H]	475.7
C-H	COC(=O)c1[c]cccc1Cl + hydrogen atom, [H]	474.6
C-H	COC(=O)c1cc[c]cc1Cl + hydrogen atom, [H]	473.1
C-C	CO[C]=O + Clc1[c]cccc1	435.6
C-H	[CH2]OC(=O)c1ccccc1Cl + hydrogen atom, [H]	415.7
C-O	methoxy radical, C[O] + O=[C]c1ccccc1Cl	408.2
C-Cl	COC(=O)c1[c]cccc1 + chlorine atom, [Cl]	387.1
C-O	methyl radical, [CH3] + [O]C(=O)c1ccccc1Cl	359.0

## CC(C)c1noc2c1NCC1CCCCC21

bond	radicals formed	bond dissociation enthalpy (kJ/mol)
C-C	isopropyl radical, C[CH]C + [c]1noc2c1NCC1CCCCC21	450.2
C-H	[CH2]C(C)c1noc2c1NCC1CCCCC21 + hydrogen atom, [H]	422.6
C-H	CC(C)c1noc2c1NCC1CCC[CH]C21 + hydrogen atom, [H]	418.2
C-H	CC(C)c1noc2c1NCC1[CH]CCCC21 + hydrogen atom, [H]	415.9
C-H	CC(C)c1noc2c1NCC1CC[CH]CC21 + hydrogen atom, [H]	414.1
C-H	CC(C)c1noc2c1NCC1C[CH]CCC21 + hydrogen atom, [H]	413.8
C-H	CC(C)c1noc2c1NC[C]1CCCCC12 + hydrogen atom, [H]	410.7
C-H	CC(C)c1noc2c1N[CH]C1CCCCC21 + hydrogen atom, [H]	384.6
C-H	C[C](C)c1noc2c1NCC1CCCCC21 + hydrogen atom, [H]	368.3
N-H	CC(C)c1noc2c1[N]CC1CCCCC21 + hydrogen atom, [H]	344.3
C-H	CC(C)c1noc2c1NCC1CCCC[C]21 + hydrogen atom, [H]	342.7
C-C	methyl radical, [CH3] + C[CH]c1noc2c1NCC1CCCCC21	329.2

## NCc1ccnnn1

bond	radicals formed	bond dissociation enthalpy (kJ/mol)
C-H	NCc1[c]cnnn1 + hydrogen atom, [H]	466.4
C-H	NCc1c[c]nnn1 + hydrogen atom, [H]	449.1
N-H	[NH]Cc1ccnnn1 + hydrogen atom, [H]	417.5
C-C	[CH2]N + [c]1ccnnn1	391.5
C-N	amino radical, [NH2] + [CH2]c1ccnnn1	319.0
C-H	N[CH]c1ccnnn1 + hydrogen atom, [H]	314.6